Calculated enthalpies of homolysis (gas phase, 298.15 K, some bonds left out, ±2 kJ/mol)

COOC(=O)Cc1ccc(Cl)cc1:

bond: radicals formed, enthalpy of homolysis (kJ/mol)
C-H: COOC(=O)Cc1c[c]c(Cl)cc1 + [H], 479.5
C-H: COOC(=O)Cc1[c]cc(Cl)cc1 + [H], 473.7
C-C: [CH2]C(=O)OOC + Clc1cc[c]cc1, 416.3
C-Cl: COOC(=O)Cc1cc[c]cc1 + [Cl], 405.9
C-H: COOC(=O)[CH]c1ccc(Cl)cc1 + [H], 353.2
C-O: CO[O] + O=[C]Cc1ccc(Cl)cc1, 325.9
C-O: [CH3] + [O]OC(=O)Cc1ccc(Cl)cc1, 314.8
O-O: C[O] + [O]C(=O)Cc1ccc(Cl)cc1, 154.7

COOC(=O)Cc1ccc(F)cc1:

C-F: COOC(=O)Cc1cc[c]cc1 + [F], 529.5
C-H: COOC(=O)Cc1c[c]c(F)cc1 + [H], 482.4
C-H: COOC(=O)Cc1[c]cc(F)cc1 + [H], 474.0
C-C: [CH2]C(=O)OOC + Fc1cc[c]cc1, 416.9
C-H: COOC(=O)[CH]c1ccc(F)cc1 + [H], 353.5
C-O: CO[O] + O=[C]Cc1ccc(F)cc1, 325.9
C-O: [CH3] + [O]OC(=O)Cc1ccc(F)cc1, 314.5
O-O: C[O] + [O]C(=O)Cc1ccc(F)cc1, 154.4

COOC(=O)Cc1ccc(N)cc1:

C-H: COOC(=O)Cc1c[c]c(N)cc1 + [H], 473.9
C-H: COOC(=O)Cc1[c]cc(N)cc1 + [H], 471.9
C-N: COOC(=O)Cc1cc[c]cc1 + [NH2], 436.8
C-C: [CH2]C(=O)OOC + Nc1cc[c]cc1, 418.7
N-H: COOC(=O)Cc1ccc([NH])cc1 + [H], 380.4
C-H: COOC(=O)[CH]c1ccc(N)cc1 + [H], 343.8
C-O: CO[O] + Nc1ccc(C[C]=O)cc1, 325.3
C-O: [CH3] + Nc1ccc(CC(=O)O[O])cc1, 312.5
O-O: C[O] + Nc1ccc(CC([O])=O)cc1, 152.0